**Conformers, computed (gas phase, atoms numbered as in the SMILES, hydrogens last, ±0.4 kJ/mol)**

NC(=O)/C(Cc1cccs1)=N\O

conformer: shape, energy above the lowest (kJ/mol)
1: H13-N1-C2-O3 -6°; N1-C2-C4-C5 152°; C2-C4-C5-C6 -70°; C4-C5-C6-C7 94°; C4-N11-O12-H20 -180°; hydrogen bond N1-H···O12 1.99 Å, 0.0
2: H13-N1-C2-O3 -6°; N1-C2-C4-C5 154°; C2-C4-C5-C6 -72°; C4-C5-C6-C7 86°; C4-N11-O12-H20 -179°; hydrogen bond N1-H···O12 1.98 Å, 0.1
3: H13-N1-C2-O3 171°; N1-C2-C4-C5 -162°; C2-C4-C5-C6 76°; C4-C5-C6-C7 101°; C4-N11-O12-H20 -180°; hydrogen bond N1-H···O12 1.95 Å, 2.2
4: H13-N1-C2-O3 -5°; N1-C2-C4-C5 155°; C2-C4-C5-C6 -74°; C4-C5-C6-C7 -94°; C4-N11-O12-H20 -179°; hydrogen bond N1-H···O12 1.98 Å, 2.2
5: H13-N1-C2-O3 168°; N1-C2-C4-C5 -155°; C2-C4-C5-C6 72°; C4-C5-C6-C7 57°; C4-N11-O12-H20 179°; hydrogen bond N1-H···O12 1.97 Å, 3.6

NC(=O)C/C(=N/O)c1ccc(Cl)cc1

1: H15-N1-C2-O3 -171°; N1-C2-C4-C5 -60°; C2-C4-C5-N6 91°; C5-N6-O7-H19 179°; C4-C5-C8-C9 -151°, 0.0
2: H15-N1-C2-O3 168°; N1-C2-C4-C5 65°; C2-C4-C5-N6 -89°; C5-N6-O7-H19 -179°; C4-C5-C8-C9 150°, 0.0
3: H15-N1-C2-O3 -5°; N1-C2-C4-C5 -54°; C2-C4-C5-N6 122°; C5-N6-O7-H19 -174°; C4-C5-C8-C9 -24°, 4.5
4: H15-N1-C2-O3 7°; N1-C2-C4-C5 -42°; C2-C4-C5-N6 103°; C5-N6-O7-H19 -174°; C4-C5-C8-C9 -47°, 5.4

NC(=O)C/C(=N\O)c1cccs1

1: H13-N1-C2-O3 -7°; N1-C2-C4-C5 -72°; C2-C4-C5-N6 92°; C5-N6-O7-H17 175°; C4-C5-C8-C9 12°; hydrogen bond N1-H···O7 2.18 Å, 0.0
2: H13-N1-C2-O3 174°; N1-C2-C4-C5 69°; C2-C4-C5-N6 -90°; C5-N6-O7-H17 -175°; C4-C5-C8-C9 177°; hydrogen bond N1-H···O7 2.11 Å, 10.1

NC(=O)C/C(CC(=O)O)=N/O

1: H12-N1-C2-O3 176°; N1-C2-C4-C5 113°; C2-C4-C5-C6 65°; C4-C5-C6-C7 46°; C5-C6-C7-O8 100°; hydrogen bond O9-H···O3 1.74 Å, 0.0
2: H12-N1-C2-O3 -161°; N1-C2-C4-C5 -92°; C2-C4-C5-C6 -57°; C4-C5-C6-C7 100°; C5-C6-C7-O8 -9°, 1.0
3: H12-N1-C2-O3 -171°; N1-C2-C4-C5 174°; C2-C4-C5-C6 54°; C4-C5-C6-C7 16°; C5-C6-C7-O8 31°, 2.2
4: H12-N1-C2-O3 7°; N1-C2-C4-C5 105°; C2-C4-C5-C6 68°; C4-C5-C6-C7 82°; C5-C6-C7-O8 -11°, 2.7
5: H12-N1-C2-O3 178°; N1-C2-C4-C5 162°; C2-C4-C5-C6 66°; C4-C5-C6-C7 70°; C5-C6-C7-O8 -10°, 3.7

NC(=O)C/C(CO)=N/O

1: H10-N1-C2-O3 174°; N1-C2-C4-C5 127°; C2-C4-C5-C6 71°; C4-C5-C6-O7 7°; C5-C6-O7-H16 -63°; hydrogen bond O7-H···O3 1.89 Å, 0.0
2: H10-N1-C2-O3 3°; N1-C2-C4-C5 1°; C2-C4-C5-C6 65°; C4-C5-C6-O7 -111°; C5-C6-O7-H16 -65°; hydrogen bond N1-H···O7 2.07 Å; hydrogen bond O7-H···O9 2.13 Å, 8.6
3: H10-N1-C2-O3 173°; N1-C2-C4-C5 135°; C2-C4-C5-C6 68°; C4-C5-C6-O7 -90°; C5-C6-O7-H16 62°; hydrogen bond O7-H···O3 1.92 Å, 15.0
4: H10-N1-C2-O3 -5°; N1-C2-C4-C5 178°; C2-C4-C5-C6 -62°; C4-C5-C6-O7 -115°; C5-C6-O7-H16 -62°; hydrogen bond O7-H···O9 2.11 Å, 15.7

N/C(CCc1ccccc1)=N/O

1: H13-N1-C2-C3 -40°; N1-C2-C3-C4 102°; C2-C3-C4-C5 -59°; C3-C4-C5-C6 96°; C2-N11-O12-H24 -176°, 0.0
2: H13-N1-C2-C3 -175°; N1-C2-C3-C4 -91°; C2-C3-C4-C5 179°; C3-C4-C5-C6 91°; C2-N11-O12-H24 176°, 5.5
3: H13-N1-C2-C3 177°; N1-C2-C3-C4 -13°; C2-C3-C4-C5 -63°; C3-C4-C5-C6 132°; C2-N11-O12-H24 -180°, 8.3
4: H13-N1-C2-C3 -50°; N1-C2-C3-C4 45°; C2-C3-C4-C5 54°; C3-C4-C5-C6 -153°; C2-N11-O12-H24 178°, 8.8